Calculated electron affinities of radicals (isolated molecules, 298.15 K, ±0.02 eV)

| radical | anion | electron affinity (eV) |
| --- | --- | --- |
| C1CNC2CCC2C[N]1 | C1CNC2CCC2C[N-]1 | 0.941 |
| C1CNCC2CCC2[N]1 | C1CNCC2CCC2[N-]1 | 0.965 |
| OCCC1CCC[N]1 | OCCC1CCC[N-]1 | 1.324 |
| [O]CCC1CCCN1 | [O-]CCC1CCCN1 | 2.213 |
| N#C[CH]S(=O)(=O)NCN | N#C[CH-]S(=O)(=O)NCN | 3.071 |
| N#CCS(=O)(=O)[N]CN | N#CCS(=O)(=O)[N-]CN | 3.799 |